Electron affinities of radicals (calculated, isolated molecules, 298.15 K, from a machine-learned potential, ±0.5 kcal/mol)

radical,anion,electron affinity (kcal/mol)
[N-]=[N+]=NC=Cc1ccc([NH])cc1,[N-]=[N+]=NC=Cc1ccc([NH-])cc1,46.5